Conformers, calculated (isolated molecules, atoms numbered as in the SMILES, hydrogens last, from a machine-learned potential, ±0.1 kcal/mol)

C=C(NC)C(F)(F)c1nc(C(=O)O)nnc1NC:

conformer: shape | energy above the lowest (kcal/mol)
1: C1-C2-N3-C4 12°; C1-C2-C5-F6 -122°; C2-C5-C8-N9 89°; N9-C10-C11-O12 -2°; C10-C11-O13-H25 0°; hydrogen bond O13-H···N14 2.00 Å | 0.00
2: C1-C2-N3-C4 -9°; C1-C2-C5-F6 24°; C2-C5-C8-N9 9°; N9-C10-C11-O12 -180°; C10-C11-O13-H25 0°; hydrogen bond O13-H···N9 1.99 Å | 2.49
3: C1-C2-N3-C4 13°; C1-C2-C5-F6 -3°; C2-C5-C8-N9 89°; N9-C10-C11-O12 -10°; C10-C11-O13-H25 179° | 2.74
4: C1-C2-N3-C4 9°; C1-C2-C5-F6 128°; C2-C5-C8-N9 -40°; N9-C10-C11-O12 -1°; C10-C11-O13-H25 180°; hydrogen bond N3-H···N9 2.15 Å | 2.77
5: C1-C2-N3-C4 12°; C1-C2-C5-F6 -1°; C2-C5-C8-N9 105°; N9-C10-C11-O12 -8°; C10-C11-O13-H25 180° | 2.90

CC(=O)O[C@@H]1CCCC[C@@H]1Cl:

1: C1-C2-O4-C5 -179°; C2-O4-C5-C6 -162°; O4 on C5 equatorial; Cl11 on C10 axial | 0.00
2: C1-C2-O4-C5 -177°; C2-O4-C5-C6 -90°; O4 on C5 axial; Cl11 on C10 equatorial | 0.56
3: C1-C2-O4-C5 178°; C2-O4-C5-C6 -83°; O4 on C5 equatorial; Cl11 on C10 axial | 0.77
4: C1-C2-O4-C5 -178°; C2-O4-C5-C6 -85° | 6.44
5: C1-C2-O4-C5 178°; C2-O4-C5-C6 33°; O4 on C5 equatorial; Cl11 on C10 axial | 6.63